Distorted molecules, calculated positions (Å), relaxed positions (Å), forces (kJ/mol/Å, ±0.9) and work on the way back, half of force times distance (kJ/mol). Atoms in the order of the SMILES, hydrogens last

# C=C/C=C(/CC=C)C(=O)Cl

atom  x (Å)   y (Å)   z (Å)   x0 (Å)  y0 (Å)  z0 (Å)  Fx (kJ/mol/Å)  Fy (kJ/mol/Å)  Fz (kJ/mol/Å)  work (kJ/mol)
C1    2.288   -0.156  2.626   2.288   -0.156  2.626   -2.7           -2.3           0.7            0.0
C2    1.896   0.128   1.376   1.896   0.128   1.376   -1.0           0.0            -2.5           0.0
C3    0.703   -0.478  0.814   0.703   -0.478  0.814   13.0           2.2            27.8           0.0
C4    0.177   -0.312  -0.417  0.177   -0.312  -0.417  42.1           76.0           -29.3          0.0
C5    -1.061  -1.039  -0.852  -1.061  -1.039  -0.852  -1.0           -0.8           -7.0           0.0
C6    -2.236  -0.134  -1.110  -2.236  -0.134  -1.110  -2.8           0.7            -2.0           0.0
C7    -2.313  1.146   -0.751  -2.313  1.146   -0.751  0.4            4.3            2.1            0.0
C8    0.828   0.620   -1.370  0.828   0.620   -1.370  354.6          597.0          96.4           0.0
O9    1.526   1.826   -1.064  1.409   1.625   -1.115  -423.9         -737.2         -189.3         103.7
Cl10  0.714   0.092   -3.078  0.714   0.092   -3.078  22.7           66.3           109.3          0.0
H11   1.726   -0.839  3.248   1.726   -0.839  3.248   -1.4           -0.5           2.4            0.0
H12   3.174   0.291   3.051   3.174   0.291   3.051   0.0            -0.5           -1.1           0.0
H13   2.460   0.823   0.773   2.460   0.823   0.773   -4.5           0.5            -4.5           0.0
H14   0.189   -1.176  1.469   0.189   -1.176  1.469   1.0            -1.8           -2.4           0.0
H15   -0.855  -1.614  -1.756  -0.855  -1.614  -1.756  -1.1           -1.5           0.6            0.0
H16   -1.327  -1.764  -0.079  -1.327  -1.764  -0.079  3.1            0.7            -0.6           0.0
H17   -3.072  -0.590  -1.627  -3.072  -0.590  -1.627  1.0            -0.5           1.1            0.0
H18   -3.193  1.732   -0.971  -3.193  1.732   -0.971  0.9            -2.6           0.5            0.0
H19   -1.505  1.645   -0.231  -1.505  1.645   -0.231  -0.5           -0.2           -2.3           0.0

Sum of the work: 103.7 kJ/mol. Energy above the relaxed shape: 136.5 kJ/mol

# C[C@H](C=O)OS(C)(=O)=O

atom  x (Å)   y (Å)   z (Å)   x0 (Å)  y0 (Å)  z0 (Å)  Fx (kJ/mol/Å)  Fy (kJ/mol/Å)  Fz (kJ/mol/Å)  work (kJ/mol)
C1    -0.346  -2.303  0.365   -0.291  -2.352  0.390   103.6          39.2           558.2          8.9
C2    -0.564  -0.811  0.459   -0.574  -0.862  0.414   58.1           -85.6          -106.4         4.3
C3    -1.494  -0.598  -0.688  -1.520  -0.495  -0.708  221.9          692.4          -475.0         37.5
O4    -1.314  0.204   -1.741  -1.229  0.191   -1.652  9.0            -396.8         460.6          23.5
O5    0.741   -0.046  0.401   0.686   -0.197  0.287   -405.9         -1149.6        -250.1         112.2
S6    0.701   1.307   0.775   0.788   1.337   0.718   -758.5         619.3          -1107.3        7.9
C7    1.220   2.029   -0.793  1.183   2.097   -0.812  -163.9         247.1          247.4          9.1
O8    -0.552  1.776   1.088   -0.503  1.760   1.153   -336.9         93.7           141.3          -4.4
O9    1.752   1.392   1.471   1.912   1.441   1.579   1448.1         285.4          1197.2         187.5
H10   0.086   -2.673  -0.436  0.223   -2.621  -0.530  245.8          -91.7          -399.4         33.2
H11   -1.255  -2.866  0.381   -1.225  -2.911  0.450   -83.8          4.2            71.2           1.1
H12   0.343   -2.580  1.274   0.332   -2.622  1.237   -143.2         11.4           -154.8         3.4
H13   -1.044  -0.660  1.430   -1.049  -0.576  1.354   6.3            59.8           -36.5          3.9
H14   -2.484  -0.825  -0.591  -2.525  -0.938  -0.607  -243.7         -160.8         61.9           13.6
H15   2.055   1.626   -1.270  2.117   1.673   -1.167  144.7          -56.1          -8.8           2.7
H16   0.413   2.021   -1.427  0.372   1.916   -1.509  -183.5         -44.7          -163.4         12.8
H17   1.251   3.112   -0.517  1.303   3.157   -0.600  81.8           -67.2          -36.4          2.1

Sum of the work: 459.2 kJ/mol. Energy above the relaxed shape: 426.3 kJ/mol

# N#CC/C=C/[C@H]1C[C@@H]1C(F)F

atom  x (Å)   y (Å)   z (Å)   x0 (Å)  y0 (Å)  z0 (Å)  Fx (kJ/mol/Å)  Fy (kJ/mol/Å)  Fz (kJ/mol/Å)  work (kJ/mol)
N1    0.431   2.784   3.470   0.571   2.634   3.363   724.1          -783.7         -559.9         139.4
C2    1.266   1.882   2.826   1.266   1.882   2.826   -722.0         786.2          565.3          0.0
C3    2.121   0.926   2.126   2.121   0.926   2.126   -3.1           -1.6           -2.5           0.0
C4    1.510   0.405   0.854   1.510   0.405   0.854   -6.0           -4.5           -10.9          0.0
C5    0.314   0.751   0.380   0.314   0.751   0.380   2.3            1.6            2.7            0.0
C6    -0.279  0.222   -0.868  -0.279  0.222   -0.868  -0.5           -2.1           -2.7           0.0
C7    0.131   -1.098  -1.449  0.131   -1.098  -1.449  0.5            0.4            -2.5           0.0
C8    -1.213  -0.960  -0.795  -1.213  -0.960  -0.795  1.5            1.4            0.8            0.0
C9    -2.447  -0.985  -1.631  -2.447  -0.985  -1.631  -1.4           -2.5           -1.8           0.0
F10   -2.227  -0.391  -2.836  -2.227  -0.391  -2.836  0.1            0.0            1.8            0.0
F11   -2.809  -2.272  -1.887  -2.809  -2.272  -1.887  0.2            1.5            0.3            0.0
H12   2.340   0.103   2.807   2.340   0.103   2.807   -0.4           -2.0           3.9            0.0
H13   3.074   1.413   1.912   3.074   1.413   1.912   3.5            4.5            0.3            0.0
H14   2.126   -0.299  0.308   2.126   -0.299  0.308   0.8            0.7            1.8            0.0
H15   -0.283  1.473   0.929   -0.283  1.473   0.929   0.2            0.6            0.3            0.0
H16   -0.568  0.973   -1.593  -0.568  0.973   -1.593  -0.1           -0.1           1.2            0.0
H17   0.866   -1.688  -0.925  0.866   -1.688  -0.925  0.3            -0.4           0.7            0.0
H18   0.151   -1.179  -2.524  0.151   -1.179  -2.524  -0.1           0.0            1.0            0.0
H19   -1.339  -1.418  0.176   -1.339  -1.418  0.176   -0.7           -0.4           0.2            0.0
H20   -3.301  -0.491  -1.170  -3.301  -0.491  -1.170  0.6            0.6            0.0            0.0

Sum of the work: 139.4 kJ/mol. Energy above the relaxed shape: 182.8 kJ/mol

# Fc1ccc([C@H]([SiH3])c2ccccc2)cc1

atom  x (Å)   y (Å)   z (Å)   x0 (Å)  y0 (Å)  z0 (Å)  Fx (kJ/mol/Å)  Fy (kJ/mol/Å)  Fz (kJ/mol/Å)  work (kJ/mol)
F1    0.957   -2.581  4.388   1.003   -2.518  4.373   35.0           64.4           -86.4          3.5
C2    0.959   -1.713  3.339   0.901   -1.686  3.323   83.5           -27.6          -129.3         -1.8
C3    1.972   -1.677  2.329   1.923   -1.655  2.391   -262.3         -48.8          374.0          17.5
C4    1.817   -0.788  1.348   1.807   -0.793  1.309   39.4           159.2          -236.2         4.0
C5    0.720   0.075   1.184   0.692   0.034   1.152   -25.6          -193.3         138.0          2.1
C6    0.634   0.847   -0.037  0.599   0.937   -0.055  -400.9         203.6          3.1            16.1
Si7   -0.180  2.611   0.295   -0.172  2.625   0.310   132.4          -41.5          121.2          1.1
C8    -0.192  0.349   -1.235  -0.119  0.325   -1.242  99.2           -111.9         372.8          3.7
C9    -1.160  -0.599  -1.202  -1.157  -0.594  -1.090  -226.7         -172.4         577.3          31.6
C10   -1.850  -1.158  -2.231  -1.823  -1.103  -2.201  92.8           130.4          17.9           5.1
C11   -1.530  -0.727  -3.464  -1.465  -0.701  -3.481  341.2          217.3          -256.8         16.1
C12   -0.384  0.171   -3.673  -0.431  0.216   -3.646  -242.8         -98.6          469.7          9.8
C13   0.194   0.692   -2.417  0.232   0.722   -2.535  288.0          209.1          -884.3         60.8
C14   -0.288  -0.034  2.169   -0.313  -0.026  2.119   60.8           252.6          -411.8         10.5
C15   -0.117  -0.894  3.154   -0.219  -0.886  3.209   -274.9         -155.6         479.1          26.6
H16   2.760   -2.307  2.480   2.783   -2.296  2.517   208.1          -136.6         -14.9          1.4
H17   2.591   -0.745  0.589   2.595   -0.764  0.568   -2.6           1.0            -2.9           0.0
H18   1.571   1.124   -0.329  1.621   1.161   -0.378  248.8          42.7           -118.6         9.9
H19   0.556   3.230   1.513   0.491   3.254   1.471   -60.7          -35.3          -82.0          3.3
H20   0.037   3.443   -0.866  -0.005  3.479   -0.881  8.1            28.7           -46.0          0.7
H21   -1.614  2.542   0.555   -1.614  2.481   0.594   -27.4          -12.7          9.4            0.6
H22   -1.480  -0.907  -0.092  -1.440  -0.927  -0.101  63.1           37.0           -239.0         2.0
H23   -2.635  -1.805  -2.101  -2.621  -1.819  -2.062  -150.1         -143.5         53.5           1.0
H24   -1.996  -1.085  -4.334  -1.980  -1.100  -4.343  -72.8          -48.5          -89.9          0.2
H25   -0.109  0.541   -4.613  -0.138  0.533   -4.636  42.2           26.1           -100.4         0.4
H26   1.088   1.373   -2.670  1.036   1.435   -2.671  -131.4         -81.9          98.2           0.8
H27   -1.174  0.585   1.986   -1.190  0.601   2.027   13.4           -40.5          66.6           0.9
H28   -0.957  -0.926  3.921   -0.994  -0.936  3.960   121.9          -23.7          -82.4          -3.7

Sum of the work: 224.2 kJ/mol. Energy above the relaxed shape: 224.9 kJ/mol